**Vibrations, computed (isolated molecules, harmonic)**

Nc1ccc2cccc(CCC(F)(F)F)c2c1, C13H12F3N:

Vibrational wavenumbers, cm⁻¹: 26, 40, 60, 112, 120, 164, 178, 233, 249, 296, 322, 358, 383, 388, 434, 436, 484, 524, 525, 543, 544, 571, 579, 614, 662, 689, 730, 745, 763, 788, 795, 839, 858, 869, 888, 923, 938, 970, 983, 991, 1053, 1062, 1094, 1122, 1131, 1166, 1180, 1185, 1234, 1243, 1259, 1280, 1294, 1307, 1336, 1342, 1388, 1414, 1419, 1429, 1486, 1490, 1506, 1514, 1560, 1632, 1648, 1662, 1683, 3057, 3077, 3102, 3132, 3167, 3170, 3175, 3177, 3188, 3203, 3566, 3670
Zero-point energy: 594.6 kJ/mol
Entropy at 298.15 K (vibrations below 60 cm^-1 counted as 60): 500.9 J/(mol K)
Rotational constants (GHz): 0.693, 0.287, 0.215

Nc1ccc2ccnnc2c1S(=O)(=O)c1nncc(Br)n1, C11H7BrN6O2S:

Vibrational wavenumbers, cm⁻¹: 21, 38, 45, 90, 108, 119, 152, 160, 170, 197, 252, 285, 288, 304, 325, 341, 354, 369, 392, 413, 439, 445, 496, 528, 538, 558, 578, 598, 618, 643, 673, 698, 703, 754, 788, 810, 820, 842, 867, 868, 924, 972, 977, 988, 1004, 1012, 1071, 1072, 1131, 1142, 1157, 1177, 1197, 1199, 1205, 1277, 1299, 1304, 1367, 1383, 1412, 1426, 1448, 1498, 1528, 1535, 1554, 1589, 1624, 1645, 1682, 3176, 3189, 3196, 3215, 3221, 3546, 3711
Zero-point energy: 482.9 kJ/mol
Entropy at 298.15 K (vibrations below 60 cm^-1 counted as 60): 559.8 J/(mol K)
Rotational constants (GHz): 0.450, 0.153, 0.130

Nc1ccc2cncc(NC=O)c2c1, C10H9N3O:

Vibrational wavenumbers, cm⁻¹: 51, 84, 119, 154, 179, 236, 266, 325, 336, 347, 416, 434, 455, 507, 517, 549, 560, 587, 594, 664, 688, 732, 774, 803, 825, 860, 900, 913, 952, 958, 980, 1043, 1075, 1112, 1147, 1179, 1235, 1256, 1276, 1298, 1318, 1360, 1387, 1417, 1430, 1445, 1470, 1524, 1556, 1622, 1634, 1663, 1682, 1772, 3010, 3151, 3176, 3179, 3181, 3193, 3583, 3601, 3691
Zero-point energy: 469.1 kJ/mol
Entropy at 298.15 K (vibrations below 60 cm^-1 counted as 60): 441.8 J/(mol K)
Rotational constants (GHz): 1.013, 0.537, 0.355

Nc1ccc2nnc(C(=O)Nc3ncsn3)nc2c1, C10H7N7OS:

Vibrational wavenumbers, cm⁻¹: 23, 34, 62, 63, 90, 124, 174, 200, 247, 284, 307, 320, 360, 373, 411, 426, 455, 469, 483, 502, 504, 599, 605, 638, 662, 676, 696, 734, 749, 770, 777, 794, 818, 838, 853, 856, 875, 876, 902, 971, 985, 998, 1025, 1084, 1126, 1162, 1182, 1234, 1254, 1265, 1290, 1316, 1347, 1385, 1429, 1465, 1505, 1518, 1561, 1565, 1574, 1606, 1659, 1682, 1799, 3181, 3196, 3212, 3235, 3570, 3594, 3707
Zero-point energy: 468.4 kJ/mol
Entropy at 298.15 K (vibrations below 60 cm^-1 counted as 60): 521.0 J/(mol K)
Rotational constants (GHz): 1.507, 0.128, 0.118

Nc1ccc2nnccc2c1, C8H7N3:

Vibrational wavenumbers, cm⁻¹: 118, 175, 287, 291, 329, 393, 419, 459, 467, 535, 555, 579, 640, 675, 744, 790, 791, 825, 848, 874, 938, 979, 984, 988, 1047, 1106, 1132, 1174, 1184, 1236, 1282, 1317, 1342, 1430, 1447, 1502, 1534, 1595, 1627, 1661, 1683, 3170, 3177, 3185, 3208, 3212, 3581, 3688
Zero-point energy: 366.1 kJ/mol
Entropy at 298.15 K (vibrations below 60 cm^-1 counted as 60): 368.4 J/(mol K)
Rotational constants (GHz): 2.977, 0.846, 0.659

Nc1ccc2onnc2c1/C(C=O)=N\O, C8H6N4O3:

Vibrational wavenumbers, cm⁻¹: 61, 85, 125, 142, 150, 203, 222, 265, 306, 349, 357, 378, 419, 443, 473, 507, 509, 566, 599, 618, 642, 653, 673, 719, 743, 800, 808, 832, 958, 961, 1006, 1012, 1020, 1057, 1160, 1165, 1227, 1294, 1327, 1340, 1371, 1388, 1420, 1456, 1473, 1541, 1641, 1654, 1669, 1681, 1749, 3004, 3180, 3228, 3541, 3645, 3816
Zero-point energy: 380.6 kJ/mol
Entropy at 298.15 K (vibrations below 60 cm^-1 counted as 60): 455.4 J/(mol K)
Rotational constants (GHz): 0.903, 0.574, 0.424